# Isomers (calculated, gas phase, 298.15 K, from a machine-learned potential, ±0.2 kcal/mol)

## C11H10S

isomer	ΔH relative to the lowest isomer listed (kcal/mol)
C#C/C=C(\c1cccs1)C1CC1	0.0
C#C/C=C(/c1cccs1)C1CC1	0.2

## C5H8BrN

isomer	ΔH relative to the lowest isomer listed (kcal/mol)
C=CC/C(Br)=N/C	0.0
C=CC/C(Br)=N\C	5.9